# Effects of one substituent, calculated (isolated molecules, 298.15 K, machine-learned potential, ±2 kJ/mol)

## Bond dissociation enthalpy

substituent	molecule	product	bond dissociation enthalpy (kJ/mol)
aminomethyl	CC(CCCN)C(N)=O	CC([CH]CCN)C(N)=O + [H]	402
benzyl	CC(CCCc1ccccc1)C(N)=O	CC([CH]CCc1ccccc1)C(N)=O + [H]	410
acetyl	CC(=O)CCC(C)C(N)=O	CC(=O)C[CH]C(C)C(N)=O + [H]	413
carbamoyl	CC(CCC(N)=O)C(N)=O	CC([CH]CC(N)=O)C(N)=O + [H]	414
isopropyl	CC(C)CCC(C)C(N)=O	CC(C)C[CH]C(C)C(N)=O + [H]	414
methoxy	COCCC(C)C(N)=O	COC[CH]C(C)C(N)=O + [H]	414
phenyl	CC(CCc1ccccc1)C(N)=O	CC([CH]Cc1ccccc1)C(N)=O + [H]	415
vinyl	C=CCCC(C)C(N)=O	C=CC[CH]C(C)C(N)=O + [H]	416
ethyl	CCCCC(C)C(N)=O	CCC[CH]C(C)C(N)=O + [H]	416
fluoro	CC(CCF)C(N)=O	CC([CH]CF)C(N)=O + [H]	418
ethynyl	C#CCCC(C)C(N)=O	C#CC[CH]C(C)C(N)=O + [H]	418
nitro	CC(CC[N+](=O)[O-])C(N)=O	CC([CH]C[N+](=O)[O-])C(N)=O + [H]	419

substituent	molecule	product	bond dissociation enthalpy (kJ/mol)
vinyl	C=CC1CN1	C=C[C]1CN1 + [H]	392
4-cyanophenyl	N#Cc1ccc(C2CN2)cc1	N#Cc1ccc([C]2CN2)cc1 + [H]	401
4-pyridyl	c1cc(C2CN2)ccn1	c1cc([C]2CN2)ccn1 + [H]	407
ethynyl	C#CC1CN1	C#C[C]1CN1 + [H]	410
dihydroxyboryl	OB(O)C1CN1	OB(O)[C]1CN1 + [H]	419
acetyl	CC(=O)C1CN1	CC(=O)[C]1CN1 + [H]	426
acetamido	CC(=O)NC1CN1	CC(=O)N[C]1CN1 + [H]	428
2-oxopropyl	CC(=O)CC1CN1	CC(=O)C[C]1CN1 + [H]	430
chloro	ClC1CN1	Cl[C]1CN1 + [H]	430
phenoxy	c1ccc(OC2CN2)cc1	c1ccc(O[C]2CN2)cc1 + [H]	432
allyl	C=CCC1CN1	C=CC[C]1CN1 + [H]	435
carbamoyl	NC(=O)C1CN1	NC(=O)[C]1CN1 + [H]	435

## Proton affinity

substituent	molecule	product	proton affinity (kJ/mol)
cyano	N#Cc1cncc(C(=O)O)c1	N#Cc1c[nH+]cc(C(=O)O)c1	861
trifluoromethyl	O=C(O)c1cncc(C(F)(F)F)c1	O=C(O)c1c[nH+]cc(C(F)(F)F)c1	878
ethynyl	C#Cc1cncc(C(=O)O)c1	C#Cc1c[nH+]cc(C(=O)O)c1	906
carbamoyl	NC(=O)c1cncc(C(=O)O)c1	NC(=O)c1c[nH+]cc(C(=O)O)c1	906
methoxycarbonyl	COC(=O)c1cncc(C(=O)O)c1	COC(=O)c1c[nH+]cc(C(=O)O)c1	908
H	3-carboxypyridine, O=C(O)c1cccnc1	O=C(O)c1ccc[nH+]c1	911
hydroxy	O=C(O)c1cncc(O)c1	O=C(O)c1c[nH+]cc(O)c1	914
acetoxy	CC(=O)Oc1cncc(C(=O)O)c1	CC(=O)Oc1c[nH+]cc(C(=O)O)c1	918
phenyl	O=C(O)c1cncc(-c2ccccc2)c1	O=C(O)c1c[nH+]cc(-c2ccccc2)c1	930
isopropyl	CC(C)c1cncc(C(=O)O)c1	CC(C)c1c[nH+]cc(C(=O)O)c1	932
cyclopropyl	O=C(O)c1cncc(C2CC2)c1	O=C(O)c1c[nH+]cc(C2CC2)c1	933
benzyl	O=C(O)c1cncc(Cc2ccccc2)c1	O=C(O)c1c[nH+]cc(Cc2ccccc2)c1	938